## Calculated reaction energies (gas phase, 298.15 K, from a machine-learned potential, ±3 kJ/mol)

reaction                                       heat of reaction (kJ/mol)  ΔG (kJ/mol)
C=CCCCCC(C)=O + ClCl = C=CCCCCC(=O)CCl + Cl    -104                       -102
C=CCCCCC(C)=O + O = CC(=O)CCCCCCO              -33                        13
C=CCCCCC(C)=O + O = CC(=O)CCCCC(C)O            -51                        -3
C=CCCCCC(C)=O + [H][H] = CCCCCCC(C)=O          -126                       -89
O=C(O)C1=NOCC1 + CO = COC(=O)C1=NOCC1 + O      -18                        -14
O=C(O)C1=NOCC1 + ClCl = O=C(O)C1=NOCC1Cl + Cl  -109                       -106
O=C(O)C1=NOCC1 + CN = CNC(=O)C1=NOCC1 + O      -45                        -44
O=C(O)C1=NOCC1 + [H][H] = O=C(O)C1CCON1        -58                        -20